**Computed electron affinities of radicals (isolated molecules, 298.15 K, machine-learned potential, ±0.5 kcal/mol)**

radical	anion	electron affinity (kcal/mol)
[CH2]S(=O)(=O)C(CCC#N)C(=O)O	[CH2-]S(=O)(=O)C(CCC#N)C(=O)O	76.4
CS(=O)(=O)[C](CCC#N)C(=O)O	CS(=O)(=O)[C-](CCC#N)C(=O)O	80.0
CS(=O)(=O)C(C[CH]C#N)C(=O)O	CS(=O)(=O)C(C[CH-]C#N)C(=O)O	46.1
CS(=O)(=O)C(CCC#N)C([O])=O	CS(=O)(=O)C(CCC#N)C(=O)[O-]	106.1
[NH]C(=O)c1cccc(C(=O)OCC2CC2)c1	[NH-]C(=O)c1cccc(C(=O)OCC2CC2)c1	74.1
[S]CCCCCS	[S-]CCCCCS	50.8